Reaction enthalpies from bond strengths, calculated (isolated molecules, 298.15 K, bond dissociation enthalpies in kcal/mol, ±0.5 kcal/mol)

COC(Cl)CCC1CC1 + hydrogen sulfide, S → COC(Cl)CCS + cyclopropane, C1CC1
Broken: C-C in COC(Cl)CCC1CC1 98.9, S-H in hydrogen sulfide, S 90.9
Formed: C-S in COC(Cl)CCS 75.2, C-H in cyclopropane, C1CC1 108.7
ΔH = 189.8 - 183.9 = 5.9 kcal/mol

O=C1CC(CCO)C(=O)N1 + chloromethane, CCl → methane, C + O=C1CC(CC(O)Cl)C(=O)N1
Broken: H-C in O=C1CC(CCO)C(=O)N1 92.8, C-Cl in chloromethane, CCl 83.6
Formed: H-C in methane, C 104.7, C-Cl in O=C1CC(CC(O)Cl)C(=O)N1 81.1
ΔH = 176.4 - 185.8 = -9.4 kcal/mol

CP(C)(=O)CC(=O)NCS + methane, C → CC(=O)NCS + trimethylphosphine oxide, CP(C)(C)=O
Broken: C-C in CP(C)(=O)CC(=O)NCS 94.1, C-H in methane, C 104.7
Formed: C-C in CC(=O)NCS 89.5, C-H in trimethylphosphine oxide, CP(C)(C)=O 103.0
ΔH = 198.8 - 192.5 = 6.3 kcal/mol